## Reaction energies, calculated (isolated molecules, 298.15 K, ±3 kJ/mol)

reaction,reaction enthalpy (kJ/mol),Gibbs energy of reaction (kJ/mol)
N#Cc1ccc(C=O)o1 + water (O) = NC(=O)c1ccc(C=O)o1,-96.7,-50.0